# Calculated dissociation curves (isolated molecules, molecules kept rigid in the shapes that they have in contact, zero with the same shapes far apart, ±0.1 kcal/mol)

## C[O-] and CC(C)(C)C, O···C

| distance (Å) | interaction energy (kcal/mol) |
| --- | --- |
| 2.74 | -9.7 |
| 2.94 | -12.7 |
| 3.14 | -13.5 |
| 3.34 | -13.0 |
| 3.54 | -11.9 |
| 3.84 | -9.9 |
| 4.14 | -8.0 |
| 4.64 | -5.3 |
| 5.14 | -3.5 |
| 6.14 | -1.6 |
| 7.14 | -0.8 |
| 9.14 | -0.2 |

## [SiH3][C@@H]1C=CCC1 and CC#N, C···C

| distance (Å) | interaction energy (kcal/mol) |
| --- | --- |
| 3.08 | -2.4 |
| 3.28 | -3.6 |
| 3.48 | -3.9 |
| 3.68 | -3.7 |
| 3.88 | -3.4 |
| 4.18 | -2.7 |
| 4.48 | -2.2 |
| 4.98 | -1.4 |
| 5.48 | -0.9 |
| 6.48 | -0.5 |
| 7.48 | -0.2 |
| 9.48 | -0.1 |

## CCC1=C[C@@H]1[SiH3] and CN(C)C, Si···C

| distance (Å) | interaction energy (kcal/mol) |
| --- | --- |
| 3.73 | -2.5 |
| 3.93 | -3.6 |
| 4.13 | -3.9 |
| 4.33 | -3.7 |
| 4.53 | -3.4 |
| 4.83 | -2.7 |
| 5.13 | -2.1 |
| 5.63 | -1.3 |
| 6.13 | -0.8 |
| 7.13 | -0.3 |
| 8.13 | -0.2 |
| 10.13 | -0.1 |

## OC=O and c1ccc2ccccc2c1, H···C

| distance (Å) | interaction energy (kcal/mol) |
| --- | --- |
| 1.95 | -2.8 |
| 2.15 | -5.0 |
| 2.35 | -5.5 |
| 2.55 | -5.2 |
| 2.75 | -4.6 |
| 3.05 | -3.6 |
| 3.35 | -2.7 |
| 3.85 | -1.7 |
| 4.35 | -1.1 |
| 5.35 | -0.4 |
| 6.35 | -0.2 |
| 8.35 | 0.0 |